Calculated positions (Å), relaxed molecules. Atoms in the order of the SMILES, hydrogens last

19
C7H10O2
C 1.667 2.228 -0.196
C 0.544 2.181 0.516
C -0.790 1.756 -0.028
C -1.353 0.603 0.789
O -2.086 0.827 1.733
C -0.973 -0.788 0.468
C -0.109 -1.134 -0.490
C 0.311 -2.540 -0.785
O -0.240 -3.510 0.076
H 2.599 2.547 0.246
H 1.680 1.956 -1.245
H 0.558 2.463 1.563
H -0.699 1.494 -1.082
H -1.507 2.571 0.069
H -1.444 -1.538 1.089
H 0.358 -0.374 -1.105
H 1.405 -2.587 -0.788
H -0.015 -2.808 -1.791
H 0.094 -3.351 0.962

Bonds of each atom but hydrogen, with their lengths:
C1: C2 1.331, H10 1.080, H11 1.084
C2: C1 1.331, C3 1.502, H12 1.084
C3: C2 1.502, C4 1.521, H13 1.090, H14 1.090
C4: C3 1.521, O5 1.216, C6 1.477
O5: C4 1.216
C6: C4 1.477, C7 1.336, H15 1.082
C7: C6 1.336, C8 1.497, H16 1.083
C8: C7 1.497, O9 1.409, H17 1.095, H18 1.091
O9: C8 1.409, H19 0.960

Double bonds: C1=C2, C4=O5, C6=C7

SMILES: C=CCC(=O)/C=C/CO

---

20
C7H9F3O
C -0.408 2.130 -1.563
C 0.067 1.090 -2.248
C 0.541 -0.206 -1.646
C 0.639 -0.186 -0.152
C -0.234 -0.766 0.668
C -1.465 -1.527 0.320
O -0.139 -0.746 2.067
C 0.873 -0.123 2.691
F 0.694 -0.284 3.991
F 2.069 -0.621 2.374
F 0.910 1.188 2.440
H -0.486 2.110 -0.484
H -0.731 3.026 -2.072
H 0.127 1.153 -3.328
H 1.528 -0.432 -2.056
H -0.107 -1.013 -1.991
H 1.473 0.366 0.256
H -1.640 -1.530 -0.750
H -2.324 -1.075 0.812
H -1.384 -2.555 0.673

Bonds of each atom but hydrogen, with their lengths:
C1: C2 1.333, H12 1.082, H13 1.080
C2: C1 1.333, C3 1.506, H14 1.083
C3: C2 1.506, C4 1.497, H15 1.092, H16 1.091
C4: C3 1.497, C5 1.331, H17 1.080
C5: C4 1.331, C6 1.488, O7 1.402
C6: C5 1.488, H18 1.084, H19 1.088, H20 1.090
O7: C5 1.402, C8 1.342
C8: O7 1.342, F9 1.322, F10 1.334, F11 1.335
F9: C8 1.322
F10: C8 1.334
F11: C8 1.335

Double bonds: C1=C2, C4=C5

SMILES: C=CC/C=C(\C)OC(F)(F)F

---

18
C6H9FN2
C -0.128 1.737 0.640
N -0.083 0.331 0.989
C 0.428 -0.540 0.039
C 1.032 -0.214 -1.111
C 1.617 -1.263 -1.981
F 3.014 -1.218 -1.941
C -1.240 -0.149 1.708
C -2.483 -0.093 0.906
N -3.425 -0.015 0.241
H -0.479 2.302 1.500
H -0.792 1.932 -0.210
H 0.875 2.076 0.390
H 0.334 -1.586 0.313
H 1.136 0.815 -1.426
H 1.316 -2.257 -1.653
H 1.338 -1.129 -3.025
H -1.073 -1.180 2.018
H -1.385 0.451 2.604

Bonds of each atom but hydrogen, with their lengths:
C1: N2 1.449, H10 1.087, H11 1.096, H12 1.088
N2: C1 1.449, C3 1.386, C7 1.444
C3: N2 1.386, C4 1.339, H13 1.085
C4: C3 1.339, C5 1.483, H14 1.081
C5: C4 1.483, F6 1.398, H15 1.089, H16 1.089
F6: C5 1.398
C7: N2 1.444, C8 1.480, H17 1.089, H18 1.088
C8: C7 1.480, N9 1.156
N9: C8 1.156

Double bond: C3=C4
Triple bond: C8#N9

SMILES: CN(/C=C/CF)CC#N

---

27
C10H13F3O
C -1.499 1.800 -3.036
C -1.020 1.659 -1.793
C -0.388 0.432 -1.336
C 0.095 0.221 -0.101
C -0.007 1.312 0.919
O 0.918 1.977 1.309
C -1.388 1.601 1.573
F -1.291 1.486 2.895
F -1.775 2.846 1.294
F -2.340 0.769 1.155
C 0.777 -1.053 0.375
C 0.661 -2.163 -0.663
C 0.110 -1.520 1.675
C 2.262 -0.776 0.641
H -1.429 0.993 -3.753
H -1.965 2.718 -3.358
H -1.098 2.492 -1.104
H -0.299 -0.354 -2.075
H 1.125 -3.067 -0.269
H -0.379 -2.389 -0.896
H 1.178 -1.903 -1.588
H -0.949 -1.724 1.522
H 0.590 -2.434 2.026
H 0.208 -0.776 2.469
H 2.759 -0.446 -0.270
H 2.400 -0.009 1.399
H 2.743 -1.692 0.986

Bonds of each atom but hydrogen, with their lengths:
C1: C2 1.340, H15 1.082, H16 1.079
C2: C1 1.340, C3 1.454, H17 1.084
C3: C2 1.454, C4 1.343, H18 1.083
C4: C3 1.343, C5 1.497, C11 1.521
C5: C4 1.497, O6 1.204, C7 1.555
O6: C5 1.204
C7: C5 1.555, F8 1.331, F9 1.333, F10 1.332
F8: C7 1.331
F9: C7 1.333
F10: C7 1.332
C11: C4 1.521, C12 1.524, C13 1.534, C14 1.534
C12: C11 1.524, H19 1.090, H20 1.089, H21 1.091
C13: C11 1.534, H22 1.089, H23 1.090, H24 1.093
C14: C11 1.534, H25 1.089, H26 1.087, H27 1.091

Double bonds: C1=C2, C3=C4, C5=O6

SMILES: C=C/C=C(\C(=O)C(F)(F)F)C(C)(C)C

---

17
C5H8O4
C 1.531 -0.926 2.658
O 1.581 -1.040 1.231
C 0.663 -0.319 0.580
O -0.148 0.382 1.150
C 0.789 -0.492 -0.878
C -0.131 -0.067 -1.750
C -1.423 0.626 -1.400
O -1.223 1.933 -0.922
O -2.152 0.706 -2.586
H 0.580 -1.295 3.032
H 2.350 -1.533 3.024
H 1.655 0.111 2.957
H 1.679 -0.999 -1.219
H 0.031 -0.223 -2.808
H -1.964 0.046 -0.644
H -0.906 1.826 -0.016
H -2.914 1.263 -2.408

Bonds of each atom but hydrogen, with their lengths:
C1: O2 1.432, H10 1.086, H11 1.083, H12 1.086
O2: C1 1.432, C3 1.337
C3: O2 1.337, O4 1.214, C5 1.474
O4: C3 1.214
C5: C3 1.474, C6 1.337, H13 1.080
C6: C5 1.337, C7 1.507, H14 1.082
C7: C6 1.507, O8 1.406, O9 1.394, H15 1.096
O8: C7 1.406, H16 0.966
O9: C7 1.394, H17 0.961

Double bonds: C3=O4, C5=C6

SMILES: COC(=O)/C=C\C(O)O

---

18
C8H9F
C -0.489 -1.760 4.022
C -0.297 -1.191 2.973
C -0.040 -0.518 1.744
C -0.932 -0.460 0.745
C -0.707 0.182 -0.565
C -0.089 -0.614 -1.692
C 0.669 0.518 -1.063
C 0.844 1.780 -1.836
F 1.865 1.638 -2.769
H -0.666 -2.261 4.940
H 0.928 -0.043 1.642
H -1.897 -0.932 0.887
H -1.496 0.857 -0.872
H 0.236 -1.616 -1.461
H -0.478 -0.467 -2.690
H 1.505 0.246 -0.434
H 1.113 2.616 -1.191
H -0.067 2.028 -2.383

Bonds of each atom but hydrogen, with their lengths:
C1: C2 1.209, H10 1.061
C2: C1 1.209, C3 1.425
C3: C2 1.425, C4 1.341, H11 1.083
C4: C3 1.341, C5 1.476, H12 1.084
C5: C4 1.476, C6 1.512, C7 1.501, H13 1.083
C6: C5 1.512, C7 1.501, H14 1.078, H15 1.081
C7: C5 1.501, C6 1.501, C8 1.490, H16 1.081
C8: C7 1.490, F9 1.390, H17 1.090, H18 1.091
F9: C8 1.390

Double bond: C3=C4
Triple bond: C1#C2

SMILES: C#C/C=C/[C@@H]1C[C@H]1CF

---

22
C7H12O3
C 1.981 3.098 -2.705
C 1.324 2.503 -1.888
C 0.530 1.755 -0.916
C 0.166 0.362 -1.433
C -0.773 -0.381 -0.507
O -1.050 -1.634 -1.121
C -0.193 -0.655 0.873
O 0.982 -1.405 0.797
O -1.210 -1.329 1.571
C -0.884 -1.562 2.930
H 2.562 3.627 -3.419
H -0.377 2.319 -0.689
H 1.099 1.678 0.011
H 1.073 -0.225 -1.575
H -0.321 0.450 -2.403
H -1.698 0.188 -0.374
H -1.655 -2.098 -0.534
H 0.067 0.265 1.404
H 0.821 -2.089 0.135
H 0.012 -2.174 3.021
H -1.729 -2.080 3.373
H -0.727 -0.615 3.453

Bonds of each atom but hydrogen, with their lengths:
C1: C2 1.205, H11 1.062
C2: C1 1.205, C3 1.461
C3: C2 1.461, C4 1.530, H12 1.092, H13 1.090
C4: C3 1.530, C5 1.514, H14 1.090, H15 1.089
C5: C4 1.514, O6 1.423, C7 1.522, H16 1.094
O6: C5 1.423, H17 0.962
C7: C5 1.522, O8 1.396, O9 1.406, H18 1.094
O8: C7 1.396, H19 0.965
O9: C7 1.406, C10 1.417
C10: O9 1.417, H20 1.089, H21 1.086, H22 1.093

Triple bond: C1#C2

SMILES: C#CCC[C@@H](O)[C@H](O)OC

---

23
C8H9O5P
O -1.981 2.181 0.514
P -1.045 3.190 0.991
O -0.325 4.030 -0.133
O -1.655 4.286 1.943
O 0.175 2.685 1.856
C 1.007 1.718 1.292
C 0.587 0.465 1.172
O 1.433 -0.499 0.713
C 0.877 -1.435 -0.132
C -0.305 -1.214 -0.828
C -0.784 -2.215 -1.670
C -0.090 -3.408 -1.824
C 1.099 -3.604 -1.126
C 1.586 -2.622 -0.277
H -0.838 4.041 -0.946
H -2.452 3.968 2.374
H 1.987 2.068 1.011
H -0.414 0.161 1.450
H -0.842 -0.281 -0.727
H -1.704 -2.049 -2.213
H -0.468 -4.176 -2.482
H 1.647 -4.529 -1.239
H 2.503 -2.758 0.279

Bonds of each atom but hydrogen, with their lengths:
O1: P2 1.457
P2: O1 1.457, O3 1.577, O4 1.575, O5 1.578
O3: P2 1.577, H15 0.961
O4: P2 1.575, H16 0.960
O5: P2 1.578, C6 1.395
C6: O5 1.395, C7 1.327, H17 1.078
C7: C6 1.327, O8 1.362, H18 1.082
O8: C7 1.362, C9 1.378
C9: O8 1.378, C10 1.389, C14 1.390
C10: C9 1.389, C11 1.393, H19 1.081
C11: C10 1.393, C12 1.389, H20 1.081
C12: C11 1.389, C13 1.393, H21 1.080
C13: C12 1.393, C14 1.386, H22 1.081
C14: C9 1.390, C13 1.386, H23 1.081

Double bonds: O1=P2, C6=C7
Aromatic bonds: C9:C10, C9:C14, C10:C11, C11:C12, C12:C13, C13:C14

SMILES: O=P(O)(O)O/C=C/Oc1ccccc1